## Tautomeric equilibria (calculated, gas phase, 298.15 K, ±0.3 to 0.7 kcal/mol)

| tautomer A | tautomer B | ΔH (A to B) (kcal/mol) | ΔG (A to B) (kcal/mol) |
| --- | --- | --- | --- |
| O=CNCC(=O)O | O=CNC=C(O)O | 19.5 | 20.7 |
| O=CNCC(=O)O | O=C(O)CN=CO | 13.4 | 13.7 |
| O=CNCC(=O)O | OC=NC=C(O)O | 30.6 | 30.9 |
| C#CC(N)C(=O)O | C#CC(N)=C(O)O | 13.3 | 13.6 |
| C#CC(N)C(=O)O | C#CC(=N)C(O)O | 16.8 | 16.9 |
| C#CC(N[N+](=O)[O-])C(=O)O | C#CC(N[N+](=O)[O-])=C(O)O | 13.9 | 14.3 |
| C#CCC(NC(C)C)C(=O)O | C#CCC(NC(C)C)=C(O)O | 20.2 | 19.8 |
| C#CCC(Nc1ccc([N+](=O)[O-])cc1)C(=O)O | C#CCC(Nc1ccc([N+](=O)[O-])cc1)=C(O)O | 19.0 | 18.7 |
| C#CCC(Nc1ccc([N+](=O)[O-])cc1)C(=O)O | C#CC=C(Nc1ccc([N+](=O)[O-])cc1)C(O)O | 20.3 | 20.2 |
| C#CCC(Nc1ccc([N+](=O)[O-])cc1)C(=O)O | C#CCC(=Nc1ccc([N+](=O)[O-])cc1)C(O)O | 20.5 | 20.0 |
| C#CCNC(C(=O)O)C1CC1 | C#CCNC(=C(O)O)C1CC1 | 22.1 | 22.3 |
| C#CNC(COC)C(=O)O | C#CNC(COC)=C(O)O | 22.7 | 22.8 |
| C=C(C)NC(CC(C)=O)C(=O)O | CC(=O)CC(N=C(C)C)C(=O)O | -3.7 | -4.8 |
| C=C(C)NC(CC(C)=O)C(=O)O | C=C(O)CC(NC(=C)C)=C(O)O | 34.6 | 34.0 |
| C=C(C)NC(CC(C)=O)C(=O)O | CC(O)=CC(N=C(C)C)=C(O)O | 23.5 | 23.1 |
| C=C(C)NC(CC(C)=O)C(=O)O | C=C(O)CC(NC(=C)C)C(=O)O | 13.6 | 13.4 |
| C=C(C)NC(Cl)C(=O)O | CC(C)=NC(Cl)C(=O)O | -0.7 | -1.2 |
| C=C(C)NC(Cl)C(=O)O | C=C(C)NC(Cl)=C(O)O | 22.0 | 22.1 |
| C=C(C)NC(Cl)C(=O)O | CC(C)=NC(Cl)=C(O)O | 15.8 | 15.8 |
| C=CC(NC(F)F)C(=O)O | C=CC(NC(F)F)=C(O)O | 14.9 | 15.1 |
| C=CC(NS(C)=O)C(=O)O | C=CC(NS(C)=O)=C(O)O | 9.3 | 9.7 |
| C=CCC(N)C(=O)O | C=CC=C(N)C(O)O | 19.4 | 19.4 |
| C=CCC(N)C(=O)O | C=CCC(N)=C(O)O | 21.2 | 20.5 |
| C=CCC(N)C(=O)O | C=CCC(=N)C(O)O | 19.3 | 18.5 |